**Enthalpies of isomers, computed (isolated molecules, 298.15 K)**

C8H13NO2 (±2 kJ/mol)

| isomer | ΔH relative to the lowest isomer listed (kJ/mol) |
| --- | --- |
| NC(=O)[C@H]1CC[C@H](C=O)CC1 | 0.0 |
| CCC[C@@H](C)OC(=O)CC#N | 46.3 |
| CC(C)(C)/C=C/C=N/C(=O)O | 65.5 |
| C=C[C@@H](N)C[C@H](C=C)C(=O)O | 123.8 |
| C=C[C@@H]1C[C@@H](N(C)C)C(=O)O1 | 146.0 |
| CC#CC[C@@H](CO)NC(C)=O | 164.5 |
| O=C(CCO)/N=C/C1CCC1 | 178.7 |
| C=CO[C@@H](/C=C/[C@H]1CO1)CN | 337.6 |

C11H15N3OS (±1.1 kJ/mol)

| isomer | ΔH relative to the lowest isomer listed (kJ/mol) |
| --- | --- |
| NC(=O)[C@@H]1CSC[C@@H]1CNc1ccccn1 | 0.0 |
| NC(=O)[C@@H]1CSC[C@H]1CNc1ccccn1 | 1.4 |

C11H22ClNOSi (±1 kJ/mol)

| isomer | ΔH relative to the lowest isomer listed (kJ/mol) |
| --- | --- |
| CN[C@@H]1C[C@H](C=O)[C@@](CCl)([Si](C)(C)C)C1 | 0.0 |
| CN[C@@H]1C[C@@H](C=O)[C@](CCl)([Si](C)(C)C)C1 | 0.1 |
| CN[C@@H]1C[C@@H](C=O)[C@@](CCl)([Si](C)(C)C)C1 | 4.2 |
| CN[C@@H]1C[C@H](C=O)[C@](CCl)([Si](C)(C)C)C1 | 4.8 |

C7H10O3S (±0.9 kJ/mol)

| isomer | ΔH relative to the lowest isomer listed (kJ/mol) |
| --- | --- |
| CC(=O)[C@@H]1SCC[C@H]1C(=O)O | 0.0 |
| CC(=O)[C@@H]1SCC[C@@H]1C(=O)O | 2.0 |

C12H20 (±0.9 kJ/mol)

| isomer | ΔH relative to the lowest isomer listed (kJ/mol) |
| --- | --- |
| C=C(C)/C=C(\C1CC1)C(C)(C)C | 0.0 |
| C=C(C)/C=C(/C1CC1)C(C)(C)C | 8.6 |

C18H31N5O (±1.4 kJ/mol)

| isomer | ΔH relative to the lowest isomer listed (kJ/mol) |
| --- | --- |
| CN(c1cc[nH]c1)[C@@H]1C[C@@]23CCCCN[C@@H]2OCNC[C@@H]3CCN1 | 0.0 |
| CN(c1cc[nH]c1)[C@@H]1C[C@]23CCCCN[C@@H]2OCNC[C@@H]3CCN1 | 5.7 |
| CN(c1cc[nH]c1)[C@@H]1C[C@@]23CCCCN[C@H]2OCNC[C@H]3CCN1 | 16.9 |
| CN(c1cc[nH]c1)[C@@H]1C[C@]23CCCCN[C@@H]2OCNC[C@H]3CCN1 | 20.1 |

C4H7ClOS (±1.4 kJ/mol)

| isomer | ΔH relative to the lowest isomer listed (kJ/mol) |
| --- | --- |
| CC(=O)CSCCl | 0.0 |
| CSCC(=O)CCl | 9.2 |
| CCC(=S)OCCl | 30.3 |
| CS/C=C(\O)CCl | 34.1 |
| CCO[C@@]1(Cl)CS1 | 81.6 |
| CS[C@@H]1O[C@H]1CCl | 111.0 |
| C[S@@](=O)C/C=C\Cl | 111.0 |
| C[S@@](=O)[C@H]1C[C@@H]1Cl | 144.9 |

C11H10F2N4O2 (±3 kJ/mol)

| isomer | ΔH relative to the lowest isomer listed (kJ/mol) |
| --- | --- |
| COC(=O)c1nnc(NC(F)F)c2c(N)cccc12 | 0.0 |
| Cc1cnc(NC(=O)Cc2conc2C(F)F)cn1 | 81.4 |